Electron affinities of radicals (calculated, gas phase, 298.15 K, from a machine-learned potential, ±0.5 kcal/mol):

radical	anion	electron affinity (kcal/mol)
C#CC([O])(CSC)OC	C#CC([O-])(CSC)OC	69.9
[C]#CC(O)(CSC)OC	[C-]#CC(O)(CSC)OC	79.0
C#CC([O])(C[N+](=O)[O-])OC	C#CC([O-])(C[N+](=O)[O-])OC	81.6
[C]#CC(O)(C[N+](=O)[O-])OC	[C-]#CC(O)(C[N+](=O)[O-])OC	86.7